**Proton affinities, computed (isolated molecules, 298.15 K, from a machine-learned potential, ±1.9 kJ/mol)**

O=C(O)N(O)OC(F)(F)F

ion formed                atom  proton affinity (kJ/mol)
OC(=[OH+])N(O)OC(F)(F)F   O     768
O=C([OH2+])N(O)OC(F)(F)F  O     659

O=C(O)N(O)S

ion formed        atom  proton affinity (kJ/mol)
OC(=[OH+])N(O)S   O     826
O=C(O)N(O)[SH2+]  S     738
O=C([OH2+])N(O)S  O     704